Computed positions (Å) and forces (kJ/mol/Å, ±0.9), distorted molecules. Atoms in the order of the SMILES, hydrogens last

C=C[C@H](Cl)O/C=C\[S@@](C)=O

Energy above the relaxed shape: 122.9 kJ/mol

{"atoms": ["C", "C", "C", "Cl", "O", "C", "C", "S", "C", "O", "H", "H", "H", "H", "H", "H", "H", "H", "H"],
 "positions": [[2.886, 0.206, -0.613], [2.581, -0.853, 0.008], [1.377, -1.148, 0.714], [0.637, -2.667, 0.065], [0.481, -0.061, 0.564], [-0.649, -0.011, 1.381], [-1.699, 0.74, 1.066], [-1.689, 1.713, -0.348], [-2.052, 0.361, -1.466], [-3.042, 2.654, -0.228], [2.122, 1.033, -0.707], [3.842, 0.343, -1.16], [3.273, -1.718, -0.03], [1.529, -1.373, 1.789], [-0.569, -0.683, 2.248], [-2.487, 0.794, 1.755], [-1.233, -0.228, -1.502], [-2.185, 0.908, -2.492], [-3.057, -0.111, -1.192]],
 "forces": [[25.0, 493.7, -280.4], [172.4, -442.8, 85.3], [-243.1, 40.9, 151.1], [-5.0, 3.3, -2.9], [-59.0, -11.2, 28.3], [145.7, -115.5, -4.9], [131.7, -63.4, 62.9], [-384.7, 307.6, -29.3], [-417.9, 295.2, -186.5], [368.4, -270.9, -39.0], [114.3, -83.3, 23.1], [-80.9, -22.2, 53.4], [-34.3, 60.4, 26.5], [-1.7, 15.7, -52.2], [-31.7, 46.8, -26.6], [-109.5, 23.5, 49.9], [231.6, -216.4, -0.6], [20.0, -108.8, 167.5], [158.7, 47.0, -25.6]]}

CC(=O)N[C@@H]1CC[C@@H](C(=O)O)CC1

Energy above the relaxed shape: 122.4 kJ/mol

{"atoms": ["C", "C", "O", "N", "C", "C", "C", "C", "C", "O", "O", "C", "C", "H", "H", "H", "H", "H", "H", "H", "H", "H", "H", "H", "H", "H", "H", "H"],
 "positions": [[1.899, -3.468, -2.087], [1.725, -2.04, -1.579], [2.532, -1.139, -1.987], [0.809, -1.858, -0.638], [0.58, -0.573, -0.07], [-0.132, -0.656, 1.332], [-0.435, 0.728, 1.888], [-1.269, 1.495, 0.951], [-1.497, 2.888, 1.546], [-0.924, 3.407, 2.469], [-2.477, 3.569, 0.95], [-0.596, 1.641, -0.393], [-0.387, 0.341, -1.025], [1.555, -3.463, -3.076], [2.956, -3.697, -2.142], [1.412, -4.203, -1.497], [0.274, -2.57, -0.321], [1.529, -0.002, 0.086], [0.471, -1.282, 1.946], [-1.03, -1.29, 1.149], [0.461, 1.191, 2.147], [-1.0, 0.618, 2.847], [-2.21, 1.089, 0.764], [-2.603, 4.426, 1.266], [0.294, 2.239, -0.291], [-1.208, 2.331, -0.985], [0.247, 0.473, -1.845], [-1.239, -0.222, -1.203]],
 "forces": [[69.3, 119.0, 64.7], [363.0, 78.8, -146.3], [-253.9, -193.8, 105.5], [119.2, 281.3, -34.8], [-153.8, 257.2, 89.2], [-17.0, -95.0, -207.0], [-159.1, -260.9, 140.7], [103.7, 269.2, 21.3], [-19.0, 74.4, 65.1], [68.5, -61.5, 16.0], [-78.1, -257.9, -232.5], [-111.1, 202.7, 6.9], [351.9, -124.3, 193.5], [-66.3, -26.7, -137.8], [15.8, 11.3, 16.1], [-57.1, -57.9, 42.3], [-168.1, -255.5, 83.6], [-54.3, -65.4, -46.2], [65.9, -14.6, 92.7], [1.8, 66.1, 24.8], [141.2, 107.5, 16.6], [47.1, -1.0, -53.9], [-160.0, -92.5, 1.7], [18.6, 191.6, 121.4], [81.6, -24.8, 19.1], [-20.8, -42.6, -24.8], [36.3, -1.4, -183.2], [-165.6, -83.2, -54.6]]}

FC(F)(F)c1ccc(/C=C\CS)cc1

Energy above the relaxed shape: 57.5 kJ/mol

{"atoms": ["F", "C", "F", "F", "C", "C", "C", "C", "C", "C", "C", "S", "C", "C", "H", "H", "H", "H", "H", "H", "H", "H", "H"],
 "positions": [[-2.516, -0.021, 3.73], [-2.806, -0.387, 2.4], [-3.956, 0.299, 2.132], [-3.077, -1.669, 2.44], [-1.648, 0.005, 1.515], [-1.503, 1.322, 1.157], [-0.485, 1.745, 0.349], [0.472, 0.718, -0.168], [1.572, 1.157, -1.014], [2.081, 0.485, -2.028], [1.688, -0.831, -2.591], [2.914, -2.11, -2.226], [0.294, -0.603, 0.293], [-0.774, -0.969, 1.146], [-2.234, 2.08, 1.462], [-0.329, 2.711, 0.016], [1.936, 2.144, -0.781], [2.929, 1.004, -2.539], [1.586, -0.796, -3.631], [0.681, -1.157, -2.144], [3.09, -1.816, -0.947], [1.009, -1.335, 0.008], [-0.87, -1.985, 1.495]],
 "forces": [[-18.7, -45.0, -144.8], [-22.5, 186.6, 200.8], [92.1, -70.5, -18.3], [-6.2, -29.9, -33.5], [-152.6, -90.0, 93.2], [-64.4, 191.7, -25.5], [208.6, -403.6, -85.8], [-213.4, 84.5, 189.4], [-81.9, 4.5, 77.2], [176.2, 62.1, -157.4], [-172.8, -46.0, 266.1], [22.8, -33.1, -49.4], [-43.5, 93.9, 9.8], [138.0, 7.6, -100.7], [18.7, -50.6, 10.9], [-3.0, 181.1, -32.9], [22.4, 12.7, -9.7], [-70.0, -63.2, 25.3], [0.2, 3.9, -150.7], [135.8, 47.0, -78.5], [-0.9, 14.2, 33.6], [41.2, -55.7, -13.5], [-6.0, -2.5, -5.5]]}